**Proton affinities of CSCC(=O)c1cccc(Cl)c1 (calculated, gas phase, 298.15 K, ±2 kJ/mol)**

ion formed: atom | proton affinity (kJ/mol)
CSCC(=[OH+])c1cccc(Cl)c1: O | 869.4
C[SH+]CC(=O)c1cccc(Cl)c1: S | 851.0